Conformers (calculated, isolated molecules, atoms numbered as in the SMILES, hydrogens last, machine-learned potential, ±0.1 kcal/mol):

C=C[C@H]1CC[C@@H]2Sc3sncc3[C@@H]2C1:

conformer: shape | energy above the lowest (kcal/mol)
- 1: C1-C2-C3-C4 118°; C2 on C3 equatorial; S7 on C6 equatorial; C12 on C13 axial | 0.00
- 2: C1-C2-C3-C4 -5°; C2 on C3 equatorial; S7 on C6 equatorial; C12 on C13 axial | 0.37
- 3: C1-C2-C3-C4 120° | 3.54
- 4: C1-C2-C3-C4 114° | 3.91
- 5: C1-C2-C3-C4 -122° | 4.13

C=CN1CCN(O)CC1:

- 1: C1-C2-N3-C4 -143°; C5-N6-O7-H17 122° | 0.00
- 2: C1-C2-N3-C4 -143°; C5-N6-O7-H17 -121° | 1.31
- 3: C1-C2-N3-C4 8°; C5-N6-O7-H17 -60° | 2.12